**Computed vibrations of CC(C)[C@@H]1CC[C@H](N(C)C)CC1, C11H23N (gas phase, harmonic)**

Frequencies (harmonic, cm-1): 40, 60, 69, 172, 201, 226, 239, 253, 257, 260, 270, 289, 317, 343, 389, 414, 418, 456, 480, 514, 549, 674, 749, 786, 828, 870, 898, 922, 926, 943, 964, 975, 1005, 1047, 1068, 1078, 1091, 1101, 1110, 1121, 1127, 1156, 1186, 1194, 1201, 1216, 1236, 1283, 1299, 1316, 1328, 1334, 1346, 1369, 1375, 1383, 1386, 1396, 1402, 1409, 1422, 1426, 1444, 1471, 1485, 1489, 1490, 1492, 1495, 1502, 1505, 1509, 1513, 1519, 1523, 1525, 2946, 2954, 2997, 2999, 3005, 3012, 3023, 3030, 3036, 3043, 3048, 3061, 3065, 3067, 3074, 3094, 3096, 3102, 3107, 3109, 3115, 3125, 3134
Zero-point energy: 206.4 kcal/mol
Entropy at 298.15 K (vibrations below 60 cm^-1 counted as 60): 472.5 J/(mol K)
Rotational constants (GHz): 1.791, 0.506, 0.494